Calculated geometry and vibrations (isolated molecules, Å, at the energy minimum)

COC(=O)C/C=N/COC(C)=O, C7H11NO4

Vibrational wavenumbers, cm⁻¹: 19, 36, 37, 59, 82, 93, 151, 175, 191, 231, 259, 321, 344, 358, 426, 478, 582, 611, 634, 701, 727, 849, 867, 877, 986, 991, 1036, 1055, 1072, 1075, 1115, 1131, 1187, 1220, 1225, 1258, 1294, 1312, 1332, 1392, 1407, 1429, 1461, 1479, 1479, 1481, 1488, 1496, 1508, 1742, 1807, 1809, 3045, 3065, 3068, 3092, 3099, 3139, 3151, 3152, 3156, 3182, 3183
Zero-point energy: 115.4 kcal/mol
Entropy at 298.15 K (vibrations below 60 cm^-1 counted as 60): 490.9 J/(mol K)
Rotational constants (GHz): 1.425, 0.519, 0.419

23
COC(=O)C/C=N/COC(C)=O
H -1.517 2.489 0.582
C -1.773 -1.329 -1.486
H -1.731 -2.323 -1.048
C -1.248 0.506 -0.135
C 0.564 -1.617 -1.685
O 0.699 1.247 1.646
H 1.850 -0.215 -2.638
H 2.638 1.038 2.151
N -2.079 -0.399 -0.439
C -0.554 1.406 2.104
H 1.710 2.106 3.243
O -0.561 -1.083 -2.214
O 0.583 -2.256 -0.667
H 1.496 0.350 3.339
O -0.832 1.509 3.268
H 1.606 -1.704 -3.536
H 2.645 -1.713 -2.089
C -1.552 1.468 0.971
H -0.292 0.626 -0.644
H -2.561 -1.278 -2.231
H -2.542 1.282 1.376
C 1.699 1.182 2.671
C 1.752 -1.294 -2.539

COC(=O)C/C=N/CS, C5H9NO2S

Vibrational wavenumbers, cm⁻¹: 24, 30, 70, 90, 149, 173, 205, 239, 291, 320, 369, 446, 556, 583, 714, 735, 809, 879, 910, 1005, 1026, 1033, 1084, 1134, 1186, 1206, 1224, 1238, 1249, 1313, 1361, 1412, 1452, 1481, 1490, 1497, 1509, 1724, 1794, 2709, 3017, 3045, 3053, 3068, 3122, 3133, 3152, 3184
Zero-point energy: 87.9 kcal/mol
Entropy at 298.15 K (vibrations below 60 cm^-1 counted as 60): 435.8 J/(mol K)
Rotational constants (GHz): 6.511, 0.407, 0.394

18
COC(=O)C/C=N/CS
H 4.592 -1.274 0.375
S 4.430 -0.632 -0.786
H 3.570 1.100 0.632
C 3.161 0.512 -0.186
C -0.308 -0.807 -0.028
H -4.063 0.542 -0.462
O -1.535 1.220 -0.477
N 1.992 -0.197 0.287
H -0.188 -1.272 0.948
C -1.509 0.103 -0.026
H 2.951 1.174 -1.031
H -4.508 -0.318 1.039
O -2.566 -0.499 0.533
C -3.759 0.295 0.552
C 0.941 -0.084 -0.414
H -0.513 -1.606 -0.745
H 0.903 0.530 -1.318
H -3.590 1.213 1.107

COC(=O)C/C=N\CS, C5H9NO2S

Vibrational wavenumbers, cm⁻¹: 16, 36, 67, 140, 151, 172, 215, 231, 300, 327, 429, 465, 575, 593, 700, 736, 806, 862, 922, 978, 1017, 1029, 1060, 1108, 1186, 1209, 1224, 1231, 1248, 1302, 1353, 1415, 1441, 1481, 1498, 1508, 1509, 1703, 1802, 2706, 3036, 3045, 3068, 3086, 3136, 3151, 3155, 3183
Zero-point energy: 88.1 kcal/mol
Entropy at 298.15 K (vibrations below 60 cm^-1 counted as 60): 431.6 J/(mol K)
Rotational constants (GHz): 3.099, 0.562, 0.502

18
COC(=O)C/C=N\CS
H 2.696 2.690 -0.737
C 0.037 -0.222 0.013
H 3.829 1.885 0.385
H 0.533 -1.153 0.300
C -2.234 -1.762 0.800
C 3.105 1.739 -0.408
H -1.153 -0.052 -1.841
H -1.265 -2.128 1.147
O 1.004 1.039 -1.808
C -1.165 -0.491 -0.849
O 2.072 0.925 0.162
N -2.193 -1.167 -0.522
S -2.766 -0.577 2.073
H -0.263 0.257 0.947
H -3.924 -0.269 1.478
C 1.061 0.646 -0.672
H 3.558 1.232 -1.255
H -2.931 -2.592 0.785

COC(=O)C/C=N/CSC, C6H11NO2S

Vibrational wavenumbers, cm⁻¹: 25, 27, 63, 75, 99, 150, 159, 173, 207, 250, 313, 323, 370, 458, 550, 588, 710, 727, 773, 860, 907, 919, 980, 1004, 1019, 1032, 1067, 1131, 1186, 1208, 1224, 1235, 1246, 1302, 1356, 1362, 1413, 1451, 1471, 1479, 1481, 1496, 1497, 1509, 1725, 1795, 3010, 3047, 3049, 3051, 3068, 3092, 3124, 3139, 3151, 3156, 3183
Zero-point energy: 106.5 kcal/mol
Entropy at 298.15 K (vibrations below 60 cm^-1 counted as 60): 468.0 J/(mol K)
Rotational constants (GHz): 4.436, 0.336, 0.324

21
COC(=O)C/C=N/CSC
H -4.999 -0.242 1.709
H 0.937 1.697 0.691
C 3.848 1.402 -1.962
N -1.117 -0.534 0.353
H 4.585 1.081 -1.232
O 2.589 1.648 -1.322
H 0.727 -0.873 1.231
H -4.516 -1.407 0.463
H 3.738 0.632 -2.720
H -0.896 -2.233 1.619
C 2.066 0.583 -0.701
O 2.597 -0.497 -0.662
S -2.913 -1.202 2.249
C 0.745 0.927 -0.062
C -4.169 -0.601 1.107
H 0.079 1.363 -0.803
H 4.135 2.345 -2.410
C 0.102 -0.263 0.573
H -2.109 -2.353 0.321
C -1.655 -1.684 1.052
H -3.773 0.213 0.507

COC(=O)C/C=N\CSC, C6H11NO2S

Vibrational wavenumbers, cm⁻¹: 12, 32, 58, 73, 139, 151, 158, 172, 182, 292, 299, 328, 429, 473, 572, 598, 705, 736, 751, 850, 906, 929, 973, 982, 1016, 1025, 1042, 1103, 1186, 1209, 1223, 1230, 1244, 1293, 1352, 1359, 1415, 1441, 1472, 1481, 1493, 1497, 1498, 1509, 1702, 1801, 3032, 3045, 3051, 3068, 3085, 3107, 3142, 3150, 3151, 3157, 3184
Zero-point energy: 106.6 kcal/mol
Entropy at 298.15 K (vibrations below 60 cm^-1 counted as 60): 464.8 J/(mol K)
Rotational constants (GHz): 2.653, 0.442, 0.413

21
COC(=O)C/C=N\CSC
C 0.239 -0.986 0.697
O 1.380 0.220 -2.584
H 0.204 -2.031 0.404
H -2.842 -0.353 2.327
H 1.951 0.520 -4.493
C -0.098 0.697 2.287
H -3.770 1.155 2.459
C -2.815 0.678 2.664
C 1.702 -0.329 -3.869
S -1.566 1.613 1.763
H -2.618 0.716 3.733
H 2.546 -1.009 -3.787
H 0.849 -0.868 -4.272
H 0.750 1.253 1.878
O 0.966 -1.871 -1.884
H -0.045 0.753 -0.526
N -0.130 -0.697 1.880
C 1.021 -0.689 -1.666
H 1.607 0.511 -0.029
C 0.709 -0.018 -0.354
H -0.041 0.734 3.373

COC(=O)C/N=C\CBr, C5H8BrNO2

Vibrational wavenumbers, cm⁻¹: 30, 39, 83, 132, 154, 179, 228, 275, 330, 417, 467, 543, 606, 657, 758, 838, 910, 961, 984, 1018, 1058, 1084, 1180, 1186, 1217, 1225, 1245, 1254, 1385, 1414, 1466, 1480, 1497, 1506, 1508, 1714, 1795, 3016, 3068, 3123, 3125, 3135, 3152, 3185, 3204
Zero-point energy: 82.7 kcal/mol
Entropy at 298.15 K (vibrations below 60 cm^-1 counted as 60): 428.0 J/(mol K)
Rotational constants (GHz): 3.219, 0.389, 0.372

17
COC(=O)C/N=C\CBr
N -1.537 0.475 -1.110
H 1.370 1.402 -2.051
C -1.106 -0.604 -0.244
H 0.416 0.544 3.314
C -0.719 0.963 -1.951
O -0.325 -0.845 1.961
H -1.978 -1.058 0.217
H 1.600 -0.629 2.714
H 1.038 -0.287 -1.639
C 0.699 0.565 -2.211
C -0.177 -0.118 0.849
H 0.321 -1.160 3.843
Br 0.870 0.085 -4.094
H -0.572 -1.395 -0.782
H -1.088 1.775 -2.573
C 0.568 -0.492 3.026
O 0.618 0.779 0.730